Computed bond dissociation enthalpies (isolated molecules, 298.15 K, some bonds left out, ±0.5 kcal/mol)

C#CCC(Br)CN:

| bond | radicals formed | bond dissociation enthalpy (kcal/mol) |
| --- | --- | --- |
| C-C | [C]#C + [CH2]C(Br)CN | 122.7 |
| C-C | C#C[CH2] + NC[CH]Br | 78.5 |
| C-Br | C#CC[CH]CN + [Br] | 72.8 |
| C-C | C#CC[CH]Br + [CH2]N | 84.3 |
| C-N | C#CCC([CH2])Br + [NH2] | 85.2 |
| C-H | [C]#CCC(Br)CN + [H] | 133.3 |
| C-H | C#C[CH]C(Br)CN + [H] | 88.7 |
| C-H | C#CC[C](Br)CN + [H] | 99.6 |
| C-H | C#CCC(Br)[CH]N + [H] | 87.6 |
| N-H | C#CCC(Br)C[NH] + [H] | 101.2 |

C#CCC(Br)c1ccc(Cl)cc1:

| bond | radicals formed | bond dissociation enthalpy (kcal/mol) |
| --- | --- | --- |
| C-C | [C]#C + [CH2]C(Br)c1ccc(Cl)cc1 | 122.4 |
| C-C | C#C[CH2] + Clc1ccc([CH]Br)cc1 | 66.2 |
| C-Br | C#CC[CH]c1ccc(Cl)cc1 + [Br] | 58.8 |
| C-C | C#CC[CH]Br + Clc1cc[c]cc1 | 102.7 |
| C-Cl | C#CCC(Br)c1cc[c]cc1 + [Cl] | 97.1 |
| C-H | [C]#CCC(Br)c1ccc(Cl)cc1 + [H] | 133.6 |
| C-H | C#C[CH]C(Br)c1ccc(Cl)cc1 + [H] | 88.6 |
| C-H | C#CC[C](Br)c1ccc(Cl)cc1 + [H] | 88.8 |
| C-H | C#CCC(Br)c1[c]cc(Cl)cc1 + [H] | 113.3 |
| C-H | C#CCC(Br)c1c[c]c(Cl)cc1 + [H] | 114.6 |

C#CCCC(Br)C(F)F:

| bond | radicals formed | bond dissociation enthalpy (kcal/mol) |
| --- | --- | --- |
| C-C | [C]#C + [CH2]CC(Br)C(F)F | 126.0 |
| C-C | C#C[CH2] + [CH2]C(Br)C(F)F | 78.4 |
| C-C | C#CC[CH2] + FC(F)[CH]Br | 92.3 |
| C-Br | C#CCC[CH]C(F)F + [Br] | 70.5 |
| C-C | C#CCC[CH]Br + F[CH]F | 92.7 |
| C-F | C#CCCC(Br)[CH]F + [F] | 117.0 |
| C-H | [C]#CCCC(Br)C(F)F + [H] | 133.4 |
| C-H | C#C[CH]CC(Br)C(F)F + [H] | 90.3 |
| C-H | C#CC[CH]C(Br)C(F)F + [H] | 98.2 |
| C-H | C#CCC[C](Br)C(F)F + [H] | 99.2 |
| C-H | C#CCCC(Br)[C](F)F + [H] | 99.8 |

C#CCCC(Br)c1ccc(C(F)(F)F)cc1:

| bond | radicals formed | bond dissociation enthalpy (kcal/mol) |
| --- | --- | --- |
| C-C | [C]#C + [CH2]CC(Br)c1ccc(C(F)(F)F)cc1 | 126.1 |
| C-C | C#C[CH2] + [CH2]C(Br)c1ccc(C(F)(F)F)cc1 | 77.8 |
| C-C | C#CC[CH2] + FC(F)(F)c1ccc([CH]Br)cc1 | 79.8 |
| C-Br | C#CCC[CH]c1ccc(C(F)(F)F)cc1 + [Br] | 59.8 |
| C-C | C#CCC[CH]Br + FC(F)(F)c1cc[c]cc1 | 102.5 |
| C-C | C#CCCC(Br)c1cc[c]cc1 + F[C](F)F | 110.6 |
| C-F | C#CCCC(Br)c1ccc([C](F)F)cc1 + [F] | 118.8 |
| C-H | [C]#CCCC(Br)c1ccc(C(F)(F)F)cc1 + [H] | 133.4 |
| C-H | C#C[CH]CC(Br)c1ccc(C(F)(F)F)cc1 + [H] | 90.0 |
| C-H | C#CC[CH]C(Br)c1ccc(C(F)(F)F)cc1 + [H] | 99.5 |
| C-H | C#CCC[C](Br)c1ccc(C(F)(F)F)cc1 + [H] | 88.4 |
| C-H | C#CCCC(Br)c1[c]cc(C(F)(F)F)cc1 + [H] | 113.9 |
| C-H | C#CCCC(Br)c1c[c]c(C(F)(F)F)cc1 + [H] | 114.4 |

C=C(C)C(Br)CCC:

| bond | radicals formed | bond dissociation enthalpy (kcal/mol) |
| --- | --- | --- |
| C-C | C=[C]C(Br)CCC + [CH3] | 100.4 |
| C-C | C=[C]C + CCC[CH]Br | 98.0 |
| C-Br | C=C(C)[CH]CCC + [Br] | 59.4 |
| C-C | C=C(C)[CH]Br + [CH2]CC | 77.4 |
| C-C | [CH2]C(Br)C(=C)C + [CH2]C | 87.0 |
| C-C | [CH2]CC(Br)C(=C)C + [CH3] | 89.7 |
| C-H | [CH]=C(C)C(Br)CCC + [H] | 112.4 |
| C-H | [CH2]C(=C)C(Br)CCC + [H] | 89.8 |
| C-H | C=C(C)[C](Br)CCC + [H] | 86.6 |
| C-H | C=C(C)C(Br)C[CH]C + [H] | 98.8 |
| C-H | [CH2]CCC(Br)C(=C)C + [H] | 101.4 |

C=C(C)CC(Br)Oc1ccccc1:

| bond | radicals formed | bond dissociation enthalpy (kcal/mol) |
| --- | --- | --- |
| C-C | C=[C]CC(Br)Oc1ccccc1 + [CH3] | 99.7 |
| C-C | C=[C]C + [CH2]C(Br)Oc1ccccc1 | 97.0 |
| C-C | [CH2]C(=C)C + Br[CH]Oc1ccccc1 | 76.5 |
| C-Br | C=C(C)C[CH]Oc1ccccc1 + [Br] | 69.1 |
| C-O | C=C(C)C[CH]Br + [O]c1ccccc1 | 67.8 |
| C-O | C=C(C)CC([O])Br + [c]1ccccc1 | 100.4 |
| C-H | [CH]=C(C)CC(Br)Oc1ccccc1 + [H] | 112.3 |
| C-H | [CH2]C(=C)CC(Br)Oc1ccccc1 + [H] | 88.3 |
| C-H | C=C(C)[CH]C(Br)Oc1ccccc1 + [H] | 87.1 |
| C-H | C=C(C)C[C](Br)Oc1ccccc1 + [H] | 95.9 |
| C-H | C=C(C)CC(Br)Oc1[c]cccc1 + [H] | 112.8 |
| C-H | C=C(C)CC(Br)Oc1c[c]ccc1 + [H] | 112.7 |
| C-H | C=C(C)CC(Br)Oc1cc[c]cc1 + [H] | 113.7 |

C=C(C)CC(Br)c1cccs1:

| bond | radicals formed | bond dissociation enthalpy (kcal/mol) |
| --- | --- | --- |
| C-C | C=[C]CC(Br)c1cccs1 + [CH3] | 99.7 |
| C-C | C=[C]C + [CH2]C(Br)c1cccs1 | 96.7 |
| C-C | [CH2]C(=C)C + Br[CH]c1cccs1 | 62.9 |
| C-Br | C=C(C)C[CH]c1cccs1 + [Br] | 55.8 |
| C-C | C=C(C)C[CH]Br + [c]1cccs1 | 106.5 |
| C-H | [CH]=C(C)CC(Br)c1cccs1 + [H] | 112.2 |
| C-H | [CH2]C(=C)CC(Br)c1cccs1 + [H] | 88.4 |
| C-H | C=C(C)[CH]C(Br)c1cccs1 + [H] | 86.7 |
| C-H | C=C(C)C[C](Br)c1cccs1 + [H] | 84.1 |
| C-H | C=C(C)CC(Br)c1[c]ccs1 + [H] | 115.7 |
| C-H | C=C(C)CC(Br)c1c[c]cs1 + [H] | 115.7 |
| C-H | C=C(C)CC(Br)c1cc[c]s1 + [H] | 117.6 |

C=CC(Br)CC#N:

| bond | radicals formed | bond dissociation enthalpy (kcal/mol) |
| --- | --- | --- |
| C-C | [CH]=C + N#CC[CH]Br | 100.7 |
| C-Br | C=C[CH]CC#N + [Br] | 56.2 |
| C-C | C=C[CH]Br + [CH2]C#N | 67.5 |
| C-C | [CH2]C(Br)C=C + [C]#N | 116.7 |
| C-H | [CH]=CC(Br)CC#N + [H] | 112.1 |
| C-H | C=[C]C(Br)CC#N + [H] | 108.2 |
| C-H | C=C[C](Br)CC#N + [H] | 86.8 |
| C-H | C=CC(Br)[CH]C#N + [H] | 92.5 |